## Weakest bonds of unstable molecules (computed, gas phase, 298.15 K, from a machine-learned potential, ±0.5 kcal/mol)

| molecule | weakest bond | bond dissociation enthalpy (kcal/mol) |
| --- | --- | --- |
| COOC(=O)CC(C)(C)C | O-O | 36.3 |
| CCc1cccc(O[N+](=O)[O-])c1 | N-O | 17.7 |
| O=C1CC(Cl)CCN1[N+](=O)[O-] | N-N | 44.6 |
| OCCOO | O-O | 44.4 |
| O=C1CC(C2CC2)CCN1[N+](=O)[O-] | N-N | 45.0 |
| CC(CCS(C)(=O)=O)OO | O-O | 47.5 |
| O=C(CC1CCC1)OO | O-O | 46.1 |